Calculated reaction thermochemistry (gas phase, 298.15 K, from a machine-learned potential, ±3 kJ/mol):

| reaction | type | heat of reaction (kJ/mol) | Gibbs energy of reaction (kJ/mol) |
| --- | --- | --- | --- |
| CP(C)c1ccnnn1 + chlorine (ClCl) → CP(C)c1nnncc1Cl + hydrogen chloride (Cl) | chlorination of the aromatic ring | -112.0 | -109.3 |
| CP(C)c1ccnnn1 + nitric acid (O[N+](=O)[O-]) → CP(C)c1cc([N+](=O)[O-])nnn1 + water (O) | nitration of the aromatic ring with nitric acid | -98.7 | -92.7 |
| CP(C)c1ccnnn1 + chlorine (ClCl) → CP(CCl)c1ccnnn1 + hydrogen chloride (Cl) | chlorination of a saturated carbon | -111.9 | -108.6 |
| CP(C)c1ccnnn1 + nitric acid (O[N+](=O)[O-]) → CP(C)c1nnncc1[N+](=O)[O-] + water (O) | nitration of the aromatic ring with nitric acid | -97.3 | -89.6 |
| CP(C)c1ccnnn1 + chlorine (ClCl) → CP(C)c1cc(Cl)nnn1 + hydrogen chloride (Cl) | chlorination of the aromatic ring | -122.3 | -119.7 |